Vibrations (computed, gas phase, harmonic)

**CS(=O)(=O)[C@@H]1[C@H](NO)[C@@H]2CCCC[C@@H]2CC[C@H](O)N1C=O, C13H24N2O5S**

Frequencies (harmonic, cm-1): 55, 62, 67, 90, 108, 131, 149, 157, 184, 188, 209, 221, 224, 236, 244, 264, 279, 292, 308, 316, 332, 346, 358, 386, 406, 442, 449, 478, 488, 508, 511, 547, 574, 604, 611, 643, 669, 730, 753, 760, 800, 822, 832, 853, 858, 885, 916, 918, 950, 970, 978, 993, 997, 1016, 1032, 1037, 1046, 1059, 1077, 1088, 1104, 1122, 1129, 1134, 1155, 1168, 1183, 1195, 1224, 1241, 1250, 1276, 1289, 1298, 1307, 1314, 1328, 1331, 1343, 1349, 1358, 1366, 1370, 1376, 1380, 1381, 1391, 1397, 1410, 1415, 1421, 1427, 1441, 1451, 1453, 1460, 1476, 1483, 1490, 1497, 1500, 1508, 1521, 1535, 1741, 2993, 3014, 3018, 3021, 3025, 3025, 3028, 3054, 3057, 3059, 3065, 3066, 3073, 3076, 3079, 3080, 3081, 3085, 3125, 3171, 3185, 3540, 3700, 3753
Zero-point energy: 242.8 kcal/mol
Entropy at 298.15 K (vibrations below 60 cm^-1 counted as 60): 600.5 J/(mol K)
Rotational constants (GHz): 0.449, 0.243, 0.206

**C1CN[C@@H]2CNCO[C@@H]2C1, C7H14N2O**

Frequencies (harmonic, cm-1): 146, 154, 226, 303, 328, 361, 387, 414, 487, 509, 577, 621, 730, 779, 832, 849, 863, 885, 916, 954, 961, 978, 1015, 1054, 1084, 1094, 1127, 1147, 1155, 1158, 1175, 1219, 1248, 1279, 1299, 1307, 1340, 1345, 1356, 1374, 1379, 1389, 1399, 1402, 1440, 1470, 1479, 1486, 1498, 1499, 1507, 1522, 2899, 2952, 2965, 3014, 3024, 3033, 3040, 3083, 3088, 3095, 3107, 3117, 3505, 3548
Zero-point energy: 137.2 kcal/mol
Entropy at 298.15 K (vibrations below 60 cm^-1 counted as 60): 366.8 J/(mol K)
Rotational constants (GHz): 2.349, 1.246, 1.001

**N#CCCC[C@@H](Cl)C=O, C6H8ClNO**

Frequencies (harmonic, cm-1): 29, 74, 97, 114, 159, 206, 267, 288, 340, 371, 450, 569, 634, 719, 772, 854, 887, 903, 972, 1042, 1056, 1101, 1134, 1199, 1235, 1255, 1327, 1334, 1359, 1372, 1408, 1427, 1479, 1483, 1504, 1781, 2296, 2974, 3044, 3064, 3069, 3071, 3096, 3113, 3125
Zero-point energy: 83.0 kcal/mol
Entropy at 298.15 K (vibrations below 60 cm^-1 counted as 60): 416.7 J/(mol K)
Rotational constants (GHz): 2.060, 0.750, 0.607

**O=CC[C@@H](CC(F)F)c1ccc(Cl)cc1, C11H11ClF2O**

Frequencies (harmonic, cm-1): 34, 39, 50, 57, 99, 112, 138, 173, 193, 239, 271, 300, 337, 382, 414, 437, 492, 521, 548, 575, 624, 644, 709, 733, 749, 800, 840, 846, 895, 924, 964, 982, 1008, 1034, 1058, 1078, 1102, 1122, 1128, 1134, 1159, 1200, 1218, 1229, 1238, 1286, 1310, 1328, 1351, 1385, 1395, 1408, 1419, 1446, 1447, 1452, 1484, 1532, 1621, 1646, 1782, 2933, 3017, 3051, 3058, 3079, 3100, 3114, 3170, 3194, 3211, 3214
Zero-point energy: 124.8 kcal/mol
Entropy at 298.15 K (vibrations below 60 cm^-1 counted as 60): 511.0 J/(mol K)
Rotational constants (GHz): 0.645, 0.317, 0.246

**NC[C@@H](C(=O)NCC(F)(F)F)C(F)(F)F, C6H8F6N2O**

Frequencies (harmonic, cm-1): 24, 33, 43, 54, 66, 140, 164, 190, 233, 262, 269, 306, 313, 353, 365, 377, 450, 501, 537, 540, 558, 564, 670, 678, 719, 769, 787, 848, 850, 866, 908, 968, 1004, 1026, 1127, 1134, 1159, 1179, 1203, 1209, 1249, 1283, 1292, 1302, 1321, 1341, 1374, 1387, 1429, 1440, 1477, 1516, 1608, 1667, 1758, 3040, 3084, 3098, 3101, 3153, 3436, 3516, 3600
Zero-point energy: 101.4 kcal/mol
Entropy at 298.15 K (vibrations below 60 cm^-1 counted as 60): 510.2 J/(mol K)
Rotational constants (GHz): 0.991, 0.352, 0.338

**O=C(O)c1cccc2ccc(O)cc12, C11H8O3**

Frequencies (harmonic, cm-1): 24, 85, 145, 189, 199, 304, 312, 360, 408, 415, 420, 452, 496, 514, 546, 574, 594, 644, 664, 725, 735, 762, 771, 814, 854, 866, 898, 932, 954, 978, 996, 1021, 1102, 1140, 1154, 1192, 1202, 1220, 1244, 1283, 1312, 1367, 1386, 1407, 1424, 1492, 1503, 1570, 1631, 1641, 1675, 1780, 3177, 3183, 3206, 3212, 3225, 3230, 3782, 3828
Zero-point energy: 104.7 kcal/mol
Entropy at 298.15 K (vibrations below 60 cm^-1 counted as 60): 427.4 J/(mol K)
Rotational constants (GHz): 1.057, 0.609, 0.386